**Bond strengths, computed (isolated molecules, 298.15 K, some bonds left out, machine-learned potential, ±1.9 kJ/mol)**

**CC(=O)OCC(=O)O**

bond: radicals formed | bond dissociation enthalpy (kJ/mol)
- C-O: CC([O])=O + [CH2]C(=O)O | 345
- C-C: [CH2]OC(C)=O + O=[C]O | 376
- C-H: CC(=O)O[CH]C(=O)O + hydrogen atom, [H] | 388
- C-C: methyl radical, [CH3] + O=[C]OCC(=O)O | 403
- C-H: [CH2]C(=O)OCC(=O)O + hydrogen atom, [H] | 413
- C-O: acetyl radical, C[C]=O + [O]CC(=O)O | 423
- C-O: CC(=O)OC[C]=O + hydroxyl radical, [OH] | 457
- O-H: CC(=O)OCC([O])=O + hydrogen atom, [H] | 466

**CP(C)CC(=O)O**

- C-P: C[P]C + [CH2]C(=O)O | 295
- C-P: methyl radical, [CH3] + C[P]CC(=O)O | 314
- C-C: [CH2]P(C)C + O=[C]O | 372
- C-H: CP(C)[CH]C(=O)O + hydrogen atom, [H] | 380
- C-H: [CH2]P(C)CC(=O)O + hydrogen atom, [H] | 411
- O-H: CP(C)CC([O])=O + hydrogen atom, [H] | 455
- C-O: CP(C)C[C]=O + hydroxyl radical, [OH] | 456

**CS(=O)(=O)CC(=O)O**

- C-S: C[S](=O)=O + [CH2]C(=O)O | 271
- C-S: methyl radical, [CH3] + O=C(O)C[S](=O)=O | 310
- C-C: [CH2]S(C)(=O)=O + O=[C]O | 386
- C-H: CS(=O)(=O)[CH]C(=O)O + hydrogen atom, [H] | 417
- C-H: [CH2]S(=O)(=O)CC(=O)O + hydrogen atom, [H] | 438
- C-O: CS(=O)(=O)C[C]=O + hydroxyl radical, [OH] | 461
- O-H: CS(=O)(=O)CC([O])=O + hydrogen atom, [H] | 467

**CS(=O)CC(=O)O**

- C-S: C[S]=O + [CH2]C(=O)O | 211
- C-S: methyl radical, [CH3] + O=[S]CC(=O)O | 244
- C-C: [CH2]S(C)=O + O=[C]O | 388
- C-H: CS(=O)[CH]C(=O)O + hydrogen atom, [H] | 407
- C-H: [CH2]S(=O)CC(=O)O + hydrogen atom, [H] | 429
- C-O: CS(=O)C[C]=O + hydroxyl radical, [OH] | 467
- O-H: CS(=O)CC([O])=O + hydrogen atom, [H] | 475

**C[Si](C)(C)CC(=O)O**

- C-Si: C[Si](C)C + [CH2]C(=O)O | 378
- C-Si: methyl radical, [CH3] + C[Si](C)CC(=O)O | 389
- C-C: [CH2][Si](C)(C)C + O=[C]O | 392
- C-H: C[Si](C)(C)[CH]C(=O)O + hydrogen atom, [H] | 405
- C-H: [CH2][Si](C)(C)CC(=O)O + hydrogen atom, [H] | 425
- O-H: C[Si](C)(C)CC([O])=O + hydrogen atom, [H] | 453
- C-O: C[Si](C)(C)C[C]=O + hydroxyl radical, [OH] | 455

**N#CCC(=O)O**

- C-C: [CH2]C#N + O=[C]O | 341
- C-H: N#C[CH]C(=O)O + hydrogen atom, [H] | 380
- C-O: N#CC[C]=O + hydroxyl radical, [OH] | 458
- O-H: N#CCC([O])=O + hydrogen atom, [H] | 466
- C-C: [C]#N + [CH2]C(=O)O | 470

**N#Cc1ccc(CC(=O)O)cc1**

- C-C: [CH2]c1ccc(C#N)cc1 + O=[C]O | 328
- C-H: N#Cc1ccc([CH]C(=O)O)cc1 + hydrogen atom, [H] | 352
- C-C: N#Cc1cc[c]cc1 + [CH2]C(=O)O | 411
- C-O: N#Cc1ccc(C[C]=O)cc1 + hydroxyl radical, [OH] | 456
- O-H: N#Cc1ccc(CC([O])=O)cc1 + hydrogen atom, [H] | 459
- C-H: N#Cc1c[c]c(CC(=O)O)cc1 + hydrogen atom, [H] | 474
- C-H: N#Cc1[c]cc(CC(=O)O)cc1 + hydrogen atom, [H] | 479
- C-C: [C]#N + O=C(O)Cc1cc[c]cc1 | 560

**glycine, NCC(=O)O**

- C-H: N[CH]C(=O)O + hydrogen atom, [H] | 336
- C-N: amino radical, [NH2] + [CH2]C(=O)O | 345
- C-C: [CH2]N + O=[C]O | 360
- N-H: [NH]CC(=O)O + hydrogen atom, [H] | 422
- C-O: NC[C]=O + hydroxyl radical, [OH] | 455